Conformers, calculated (isolated molecules, atoms numbered as in the SMILES, hydrogens last, machine-learned potential, ±0.1 kcal/mol)

C1CN[C@@H]2CCC[C@]23CCOC[C@H]3C1:

| conformer | shape | ΔE (kcal/mol) |
| --- | --- | --- |
| 1 | differs in other angles | 0.00 |
| 2 | C7 on C8 axial; C4 on C8 equatorial; C14 on C13 equatorial | 0.92 |
| 3 | differs in other angles | 2.47 |

COC(=O)c1cc([N+](=O)[O-])no1:

| conformer | shape | ΔE (kcal/mol) |
| --- | --- | --- |
| 1 | C1-O2-C3-O4 0°; O2-C3-C5-C6 180°; C6-C7-N8-O9 1° | 0.00 |
| 2 | C1-O2-C3-O4 0°; O2-C3-C5-C6 -1°; C6-C7-N8-O9 -179° | 0.35 |

CP(C)[C@@H]1CC[C@@H]2CCNCCC[C@]21C(=O)c1nnno1:

| conformer | shape | ΔE (kcal/mol) |
| --- | --- | --- |
| 1 | C1-P2-C4-C5 -57°; C13-C14-C15-O16 33°; C14-C15-C17-N18 -41° | 0.00 |
| 2 | C1-P2-C4-C5 176°; C13-C14-C15-O16 35°; C14-C15-C17-N18 138° | 3.08 |
| 3 | C1-P2-C4-C5 -161°; C13-C14-C15-O16 -127°; C14-C15-C17-N18 -36° | 3.86 |
| 4 | C1-P2-C4-C5 38°; C13-C14-C15-O16 -146°; C14-C15-C17-N18 -26° | 4.28 |
| 5 | C1-P2-C4-C5 -159°; C13-C14-C15-O16 -164°; C14-C15-C17-N18 -117° | 5.90 |

CP(C)[C@@H]1CC[C@H]2CCNCCC[C@@]21C(=O)c1nnno1:

| conformer | shape | ΔE (kcal/mol) |
| --- | --- | --- |
| 1 | C1-P2-C4-C5 -160°; C13-C14-C15-O16 -32°; C14-C15-C17-N18 46° | 0.00 |
| 2 | C1-P2-C4-C5 -161°; C13-C14-C15-O16 175°; C14-C15-C17-N18 -26° | 1.14 |
| 3 | C1-P2-C4-C5 76°; C13-C14-C15-O16 176°; C14-C15-C17-N18 -22° | 5.68 |
| 4 | C1-P2-C4-C5 -164°; C13-C14-C15-O16 -26°; C14-C15-C17-N18 56° | 6.17 |
| 5 | C1-P2-C4-C5 -59°; C13-C14-C15-O16 142°; C14-C15-C17-N18 -26° | 8.31 |

CP(C)[C@@H]1CC[C@H]2CCNCCC[C@]21C(=O)c1nnno1:

| conformer | shape | ΔE (kcal/mol) |
| --- | --- | --- |
| 1 | C1-P2-C4-C5 -53°; C13-C14-C15-O16 -111°; C14-C15-C17-N18 125° | 0.00 |
| 2 | C1-P2-C4-C5 30°; C13-C14-C15-O16 -113°; C14-C15-C17-N18 -6° | 0.49 |
| 3 | C1-P2-C4-C5 34°; C13-C14-C15-O16 25°; C14-C15-C17-N18 55° | 1.27 |
| 4 | C1-P2-C4-C5 -52°; C13-C14-C15-O16 139°; C14-C15-C17-N18 -85° | 1.47 |
| 5 | C1-P2-C4-C5 -67°; C13-C14-C15-O16 -125°; C14-C15-C17-N18 -3° | 1.63 |

CC(C)(C)[C@@H]1C=C1B(O)O:

| conformer | shape | ΔE (kcal/mol) |
| --- | --- | --- |
| 1 | C1-C2-C5-C6 151°; C6-C7-B8-O9 -155°; C7-B8-O9-H22 179°; C7-B8-O10-H23 1° | 0.00 |
| 2 | C1-C2-C5-C6 147°; C6-C7-B8-O9 -10°; C7-B8-O9-H22 179°; C7-B8-O10-H23 0° | 0.07 |
| 3 | C1-C2-C5-C6 148°; C6-C7-B8-O9 -10°; C7-B8-O9-H22 0°; C7-B8-O10-H23 0° | 1.06 |